## Conformers (computed, isolated molecules, atoms numbered as in the SMILES, hydrogens last, from a machine-learned potential, ±0.1 kcal/mol)

### C[C@](Br)(CC(F)F)[C@](O)(c1ncnc(S)c1[Si](C)(C)C)C(F)F

conformer,shape,relative energy (kcal/mol)
1,C1-C2-C4-C5 -54°; C2-C4-C5-F6 63°; C1-C2-C8-O9 84°; C2-C8-O9-H30 160°; C2-C8-C10-N11 -77°,0.00
2,C1-C2-C4-C5 -176°; C2-C4-C5-F6 179°; C1-C2-C8-O9 -164°; C2-C8-O9-H30 41°; C2-C8-C10-N11 -49°,0.62
3,C1-C2-C4-C5 66°; C2-C4-C5-F6 103°; C1-C2-C8-O9 -33°; C2-C8-O9-H30 73°; C2-C8-C10-N11 -73°,1.51
4,C1-C2-C4-C5 36°; C2-C4-C5-F6 -71°; C1-C2-C8-O9 -57°; C2-C8-O9-H30 -45°; C2-C8-C10-N11 -61°,2.22
5,C1-C2-C4-C5 34°; C2-C4-C5-F6 63°; C1-C2-C8-O9 87°; C2-C8-O9-H30 159°; C2-C8-C10-N11 -75°,2.95

### C[C@](Br)(CC(F)F)[C@@](O)(c1ncnc(S)c1[Si](C)(C)C)C(F)F

conformer,shape,relative energy (kcal/mol)
1,C1-C2-C4-C5 36°; C2-C4-C5-F6 50°; C1-C2-C8-O9 -69°; C2-C8-O9-H30 -47°; C2-C8-C10-N11 50°,0.00
2,C1-C2-C4-C5 38°; C2-C4-C5-F6 -71°; C1-C2-C8-O9 46°; C2-C8-O9-H30 -83°; C2-C8-C10-N11 71°,0.09
3,C1-C2-C4-C5 44°; C2-C4-C5-F6 -176°; C1-C2-C8-O9 -176°; C2-C8-O9-H30 48°; C2-C8-C10-N11 61°,1.57
4,C1-C2-C4-C5 179°; C2-C4-C5-F6 90°; C1-C2-C8-O9 -174°; C2-C8-O9-H30 109°; C2-C8-C10-N11 -108°; hydrogen bond O9-H···N11 1.73 Å,4.79
5,C1-C2-C4-C5 -54°; C2-C4-C5-F6 -99°; C1-C2-C8-O9 -66°; C2-C8-O9-H30 -54°; C2-C8-C10-N11 32°,5.25

### CC(=O)CNS(=O)(=O)c1cccc(S)c1

conformer,shape,relative energy (kcal/mol)
1,C1-C2-C4-N5 -166°; C2-C4-N5-S6 96°; C4-N5-S6-O7 -173°; N5-S6-C9-C10 -84°; C12-C13-S14-H25 -169°,0.00
2,C1-C2-C4-N5 -165°; C2-C4-N5-S6 96°; C4-N5-S6-O7 -173°; N5-S6-C9-C10 -86°; C12-C13-S14-H25 5°,0.04
3,C1-C2-C4-N5 -168°; C2-C4-N5-S6 97°; C4-N5-S6-O7 -175°; N5-S6-C9-C10 -85°; C12-C13-S14-H25 105°,1.63
4,C1-C2-C4-N5 175°; C2-C4-N5-S6 148°; C4-N5-S6-O7 -26°; N5-S6-C9-C10 76°; C12-C13-S14-H25 172°,1.67
5,C1-C2-C4-N5 -175°; C2-C4-N5-S6 -148°; C4-N5-S6-O7 158°; N5-S6-C9-C10 102°; C12-C13-S14-H25 178°,1.67

### CCC/C(=N/C)C1CCC1

conformer,shape,relative energy (kcal/mol)
1,C1-C2-C3-C4 -179°; C2-C3-C4-N5 7°; C3-C4-C7-C8 -116°,0.00
2,C1-C2-C3-C4 179°; C2-C3-C4-N5 110°; C3-C4-C7-C8 -120°,0.12
3,C1-C2-C3-C4 71°; C2-C3-C4-N5 15°; C3-C4-C7-C8 -12°,0.14
4,C1-C2-C3-C4 -63°; C2-C3-C4-N5 112°; C3-C4-C7-C8 -14°,0.23
5,C1-C2-C3-C4 -178°; C2-C3-C4-N5 -91°; C3-C4-C7-C8 -1°,0.39